# Calculated tautomers (gas phase, 298.15 K, ±1.4 to 3 kJ/mol)

{"tautomer_a": "CC(=O)Oc1cccnc1O", "tautomer_b": "CC(=O)Oc1ccc[nH]c1=O", "delta_h_a_to_b_kj_per_mol": -3.3, "delta_g_a_to_b_kj_per_mol": -2.6}
{"tautomer_a": "CC(=O)Oc1cccnc1O", "tautomer_b": "C=C(O)Oc1ccc[nH]c1=O", "delta_h_a_to_b_kj_per_mol": 93.1, "delta_g_a_to_b_kj_per_mol": 98.3}
{"tautomer_a": "CC(=O)Oc1cccnc1O", "tautomer_b": "C=C(O)Oc1cccnc1O", "delta_h_a_to_b_kj_per_mol": 108.5, "delta_g_a_to_b_kj_per_mol": 112.9}
{"tautomer_a": "C=CNC(Cl)C=C", "tautomer_b": "C=CC(Cl)N=CC", "delta_h_a_to_b_kj_per_mol": -10.1, "delta_g_a_to_b_kj_per_mol": -13.5}
{"tautomer_a": "CC(=O)C1=NNCC1", "tautomer_b": "CC(O)=C1CCN=N1", "delta_h_a_to_b_kj_per_mol": 47.4, "delta_g_a_to_b_kj_per_mol": 48.2}
{"tautomer_a": "CC(=O)C1=NNCC1", "tautomer_b": "C=C(O)C1CCN=N1", "delta_h_a_to_b_kj_per_mol": 75.5, "delta_g_a_to_b_kj_per_mol": 78.3}
{"tautomer_a": "CC(=O)C1=NNCC1", "tautomer_b": "C=C(O)C1=NNCC1", "delta_h_a_to_b_kj_per_mol": 37.3, "delta_g_a_to_b_kj_per_mol": 42.3}
{"tautomer_a": "CC(=O)C1=NNCC1", "tautomer_b": "CC(=O)C1CCN=N1", "delta_h_a_to_b_kj_per_mol": 25.5, "delta_g_a_to_b_kj_per_mol": 25.0}
{"tautomer_a": "C#CCC=CC(C=O)CCl", "tautomer_b": "C#CCC=CC(=CO)CCl", "delta_h_a_to_b_kj_per_mol": 14.9, "delta_g_a_to_b_kj_per_mol": 16.9}
{"tautomer_a": "O=C(O)c1cccc(C(=O)NCC2CC2)c1", "tautomer_b": "O=C(O)c1cccc(C(O)=NCC2CC2)c1", "delta_h_a_to_b_kj_per_mol": 59.0, "delta_g_a_to_b_kj_per_mol": 59.5}
{"tautomer_a": "COC(=O)CC(=O)C=CCC(N)=O", "tautomer_b": "COC(=O)C=C(O)CC=CC(N)=O", "delta_h_a_to_b_kj_per_mol": 1.9, "delta_g_a_to_b_kj_per_mol": 2.8}
{"tautomer_a": "COC(=O)CC(=O)C=CCC(N)=O", "tautomer_b": "COC(=O)C=C(O)C=CCC(=N)O", "delta_h_a_to_b_kj_per_mol": 38.9, "delta_g_a_to_b_kj_per_mol": 41.5}
{"tautomer_a": "COC(=O)CC(=O)C=CCC(N)=O", "tautomer_b": "COC(=O)C=C(O)C=CCC(N)=O", "delta_h_a_to_b_kj_per_mol": -3.2, "delta_g_a_to_b_kj_per_mol": -2.8}
{"tautomer_a": "CCC1CCC(=O)C(CN)C1", "tautomer_b": "CCC1CCC(O)=C(CN)C1", "delta_h_a_to_b_kj_per_mol": 25.3, "delta_g_a_to_b_kj_per_mol": 26.3}
{"tautomer_a": "CCC1CCC(=O)C(CN)C1", "tautomer_b": "CCC1CC=C(O)C(CN)C1", "delta_h_a_to_b_kj_per_mol": 31.7, "delta_g_a_to_b_kj_per_mol": 33.7}
{"tautomer_a": "C#CCC(O)=CC#CC", "tautomer_b": "C#CC=C(O)CC#CC", "delta_h_a_to_b_kj_per_mol": 6.5, "delta_g_a_to_b_kj_per_mol": 6.6}
{"tautomer_a": "C#CCC(O)=CC#CC", "tautomer_b": "C#CCC(=O)CC#CC", "delta_h_a_to_b_kj_per_mol": -9.9, "delta_g_a_to_b_kj_per_mol": -11.4}